# Conformers of N[C@H]1CO[C@@H](Cl)C1, computed (isolated molecules, atoms numbered as in the SMILES, hydrogens last, ±0.1 kcal/mol)

conformer,shape,energy above the lowest (kcal/mol)
1,H8-N1-C2-C3 -66°,0.00
2,H8-N1-C2-C3 64°,0.40
3,H8-N1-C2-C3 -179°,2.34